Bonds broken and formed, computed (gas phase, 298.15 K, bond dissociation enthalpies in kcal/mol, machine-learned potential, ±0.5 kcal/mol)

CCc1ccnnc1 + chloromethane (CCl) -> methane (C) + CCc1ccnnc1Cl
Broken: H-C in CCc1ccnnc1 108.0, C-Cl in chloromethane (CCl) 83.6
Formed: H-C in methane (C) 104.7, C-Cl in CCc1ccnnc1Cl 92.7
ΔH = 191.6 - 197.4 = -5.8 kcal/mol

CCc1cnn(CO)c1 + hydrogen chloride (Cl) -> chloromethane (CCl) + Cc1cnn(CO)c1
Broken: C-C in CCc1cnn(CO)c1 78.9, Cl-H in hydrogen chloride (Cl) 103.0
Formed: C-Cl in chloromethane (CCl) 83.6, C-H in Cc1cnn(CO)c1 91.1
ΔH = 181.9 - 174.7 = 7.2 kcal/mol